Conformers, calculated (gas phase, atoms numbered as in the SMILES, hydrogens last, ±0.4 kJ/mol):

Cc1cccc(C(=O)OCCN)c1:

conformer,shape,relative energy (kJ/mol)
1,C5-C6-C7-O8 179°; C6-C7-O9-C10 -180°; C7-O9-C10-C11 177°; O9-C10-C11-N12 -62°; C10-C11-N12-H24 55°,0.00
2,C5-C6-C7-O8 2°; C6-C7-O9-C10 -180°; C7-O9-C10-C11 -177°; O9-C10-C11-N12 62°; C10-C11-N12-H24 62°,0.27
3,C5-C6-C7-O8 176°; C6-C7-O9-C10 -179°; C7-O9-C10-C11 85°; O9-C10-C11-N12 62°; C10-C11-N12-H24 -63°,0.41
4,C5-C6-C7-O8 180°; C6-C7-O9-C10 179°; C7-O9-C10-C11 -84°; O9-C10-C11-N12 -59°; C10-C11-N12-H24 -59°,1.26
5,C5-C6-C7-O8 -180°; C6-C7-O9-C10 179°; C7-O9-C10-C11 -83°; O9-C10-C11-N12 -177°; C10-C11-N12-H24 58°,3.23

Cc1cccc(C(=O)OCCc2ccccc2)c1:

conformer,shape,relative energy (kJ/mol)
1,C5-C6-C7-O8 -8°; C6-C7-O9-C10 174°; C7-O9-C10-C11 -79°; O9-C10-C11-C12 -57°; C10-C11-C12-C13 -88°,0.00
2,C5-C6-C7-O8 170°; C6-C7-O9-C10 175°; C7-O9-C10-C11 -79°; O9-C10-C11-C12 -55°; C10-C11-C12-C13 -85°,0.19
3,C5-C6-C7-O8 180°; C6-C7-O9-C10 179°; C7-O9-C10-C11 -82°; O9-C10-C11-C12 -177°; C10-C11-C12-C13 -84°,0.33
4,C5-C6-C7-O8 1°; C6-C7-O9-C10 -178°; C7-O9-C10-C11 81°; O9-C10-C11-C12 177°; C10-C11-C12-C13 -93°,0.65
5,C5-C6-C7-O8 177°; C6-C7-O9-C10 180°; C7-O9-C10-C11 177°; O9-C10-C11-C12 -179°; C10-C11-C12-C13 86°,2.45

Cc1cccc(C(=O)OCCl)c1:

conformer,shape,relative energy (kJ/mol)
1,C5-C6-C7-O8 180°; C6-C7-O9-C10 180°; C7-O9-C10-Cl11 179°,0.00
2,C5-C6-C7-O8 0°; C6-C7-O9-C10 180°; C7-O9-C10-Cl11 -179°,0.11
3,C5-C6-C7-O8 -1°; C6-C7-O9-C10 179°; C7-O9-C10-Cl11 -177°,0.23
4,C5-C6-C7-O8 176°; C6-C7-O9-C10 177°; C7-O9-C10-Cl11 -144°,1.13